Vibrations, computed (gas phase, harmonic)

**COCC(=C=O)CC(F)F, C6H8F2O2**

Vibrational wavenumbers, cm⁻¹: 35, 62, 71, 94, 129, 175, 198, 260, 314, 394, 417, 466, 513, 566, 577, 684, 833, 876, 934, 1011, 1048, 1103, 1129, 1149, 1187, 1215, 1219, 1261, 1309, 1323, 1388, 1413, 1428, 1450, 1470, 1479, 1493, 1500, 1521, 2184, 3005, 3013, 3055, 3070, 3094, 3111, 3136, 3148
Zero-point energy: 86.5 kcal/mol
Entropy at 298.15 K (vibrations below 60 cm^-1 counted as 60): 434.2 J/(mol K)
Rotational constants (GHz): 1.489, 0.983, 0.765

**COCC(=C=O)CCC#N, C7H9NO2**

Vibrational wavenumbers, cm⁻¹: 27, 65, 70, 120, 156, 165, 192, 231, 299, 343, 374, 423, 502, 547, 591, 665, 760, 821, 928, 942, 987, 1018, 1038, 1126, 1186, 1191, 1214, 1251, 1257, 1310, 1358, 1371, 1390, 1446, 1472, 1478, 1488, 1494, 1501, 1519, 2181, 2297, 3006, 3013, 3042, 3070, 3077, 3087, 3100, 3127, 3150
Zero-point energy: 95.0 kcal/mol
Entropy at 298.15 K (vibrations below 60 cm^-1 counted as 60): 433.6 J/(mol K)
Rotational constants (GHz): 1.338, 1.175, 0.954

**COCC(=C=O)CS(C)(=O)=O, C6H10O4S**

Vibrational wavenumbers, cm⁻¹: 42, 55, 80, 98, 101, 154, 187, 198, 227, 271, 296, 308, 351, 406, 455, 472, 516, 563, 684, 702, 789, 829, 903, 974, 979, 988, 1015, 1138, 1150, 1177, 1185, 1224, 1249, 1268, 1305, 1357, 1371, 1393, 1436, 1447, 1455, 1459, 1481, 1501, 1510, 1522, 2193, 2979, 3001, 3028, 3059, 3060, 3066, 3130, 3148, 3172, 3186
Zero-point energy: 101.9 kcal/mol
Entropy at 298.15 K (vibrations below 60 cm^-1 counted as 60): 469.6 J/(mol K)
Rotational constants (GHz): 1.255, 0.720, 0.534